# Bond dissociation enthalpies (computed, isolated molecules, 298.15 K, ±3 kJ/mol)

## CC#CCC(C(=O)O)c1ccc(C(F)(F)F)cc1

| bond | radicals formed | bond dissociation enthalpy (kJ/mol) |
| --- | --- | --- |
| C-C | [CH3] (methyl radical) + [C]#CCC(C(=O)O)c1ccc(C(F)(F)F)cc1 | 527.3 |
| C-C | [C]#CC + [CH2]C(C(=O)O)c1ccc(C(F)(F)F)cc1 | 524.3 |
| C-F | CC#CCC(C(=O)O)c1ccc([C](F)F)cc1 + [F] (fluorine atom) | 498.8 |
| C-H | CC#CCC(C(=O)O)c1c[c]c(C(F)(F)F)cc1 + [H] (hydrogen atom) | 477.8 |
| C-H | CC#CCC(C(=O)O)c1[c]cc(C(F)(F)F)cc1 + [H] (hydrogen atom) | 475.8 |
| C-C | CC#CCC(C(=O)O)c1cc[c]cc1 + F[C](F)F | 463.6 |
| O-H | CC#CCC(C([O])=O)c1ccc(C(F)(F)F)cc1 + [H] (hydrogen atom) | 462.5 |
| C-O | CC#CCC([C]=O)c1ccc(C(F)(F)F)cc1 + [OH] (hydroxyl radical) | 458.5 |
| C-C | CC#CC[CH]C(=O)O + FC(F)(F)c1cc[c]cc1 | 405.0 |
| C-H | [CH2]C#CCC(C(=O)O)c1ccc(C(F)(F)F)cc1 + [H] (hydrogen atom) | 381.3 |
| C-H | CC#C[CH]C(C(=O)O)c1ccc(C(F)(F)F)cc1 + [H] (hydrogen atom) | 375.3 |
| C-H | CC#CC[C](C(=O)O)c1ccc(C(F)(F)F)cc1 + [H] (hydrogen atom) | 363.4 |
| C-C | CC#CC[CH]c1ccc(C(F)(F)F)cc1 + O=[C]O | 336.1 |
| C-C | [CH2]C#CC + O=C(O)[CH]c1ccc(C(F)(F)F)cc1 | 262.2 |

## CC(=O)Nc1ccc2cc(C(N)=O)oc2c1

| bond | radicals formed | bond dissociation enthalpy (kJ/mol) |
| --- | --- | --- |
| C-H | CC(=O)Nc1ccc2[c]c(C(N)=O)oc2c1 + [H] (hydrogen atom) | 508.1 |
| C-H | CC(=O)Nc1[c]c2oc(C(N)=O)cc2cc1 + [H] (hydrogen atom) | 483.1 |
| N-H | CC(=O)Nc1ccc2cc(C([NH])=O)oc2c1 + [H] (hydrogen atom) | 478.2 |
| C-H | CC(=O)Nc1c[c]c2cc(C(N)=O)oc2c1 + [H] (hydrogen atom) | 476.5 |
| C-H | CC(=O)Nc1[c]cc2cc(C(N)=O)oc2c1 + [H] (hydrogen atom) | 475.1 |
| C-N | CC([NH])=O + NC(=O)c1cc2cc[c]cc2o1 | 461.6 |
| C-C | CC(=O)Nc1ccc2c[c]oc2c1 + N[C]=O | 460.7 |
| C-N | CC(=O)Nc1ccc2cc([C]=O)oc2c1 + [NH2] (amino radical) | 424.1 |
| C-H | [CH2]C(=O)Nc1ccc2cc(C(N)=O)oc2c1 + [H] (hydrogen atom) | 409.2 |
| N-H | CC(=O)[N]c1ccc2cc(C(N)=O)oc2c1 + [H] (hydrogen atom) | 396.3 |
| C-C | [CH3] (methyl radical) + NC(=O)c1cc2ccc(N[C]=O)cc2o1 | 369.4 |
| C-N | C[C]=O (acetyl radical) + [NH]c1ccc2cc(C(N)=O)oc2c1 | 341.7 |